Computed positions (Å) and forces (eV/Å, ±0.009), a distorted molecule. Atoms in the order of the SMILES, hydrogens last

# O=C(/C=C\c1ccco1)CB(O)O

Energy above the relaxed shape: 0.523 eV

| atom | x (Å) | y (Å) | z (Å) | Fx (eV/Å) | Fy (eV/Å) | Fz (eV/Å) |
| --- | --- | --- | --- | --- | --- | --- |
| O1 | 0.696 | -1.392 | -0.838 | 0.658 | 1.800 | -0.452 |
| C2 | 1.035 | -0.215 | -1.057 | -0.167 | -0.102 | 1.180 |
| C3 | 1.746 | 0.642 | -0.004 | -3.181 | -2.819 | 1.245 |
| C4 | 1.388 | 0.676 | 1.320 | 1.449 | 0.902 | -1.787 |
| C5 | 0.264 | 0.147 | 1.991 | -0.116 | -0.632 | 1.636 |
| C6 | 0.039 | 0.030 | 3.370 | -0.112 | 0.422 | -1.784 |
| C7 | -1.242 | -0.546 | 3.477 | -1.216 | -0.706 | 0.238 |
| C8 | -1.689 | -0.773 | 2.179 | -0.157 | -0.166 | 2.228 |
| O9 | -0.777 | -0.392 | 1.310 | 0.778 | 0.723 | -0.967 |
| C10 | 0.750 | 0.508 | -2.357 | 1.113 | -2.997 | -0.519 |
| B11 | -0.574 | -0.004 | -3.037 | -0.989 | 1.705 | -0.547 |
| O12 | -1.219 | -1.134 | -2.717 | 0.121 | -0.525 | -0.052 |
| O13 | -1.168 | 0.882 | -3.934 | 2.693 | 0.281 | 1.499 |
| H14 | 2.560 | 1.158 | -0.329 | 2.063 | 1.483 | -0.792 |
| H15 | 2.049 | 1.309 | 1.913 | -0.313 | -0.281 | 0.224 |
| H16 | 0.697 | 0.391 | 4.137 | 0.018 | -0.047 | 0.096 |
| H17 | -1.783 | -0.787 | 4.412 | 0.409 | 0.203 | -0.911 |
| H18 | -2.596 | -1.179 | 1.781 | -0.122 | -0.093 | -0.029 |
| H19 | 1.580 | 0.129 | -3.026 | -0.633 | 0.339 | 0.364 |
| H20 | 0.894 | 1.543 | -2.306 | -0.050 | 1.486 | 0.197 |
| H21 | -0.706 | -1.631 | -2.060 | -0.016 | 0.053 | 0.031 |
| H22 | -1.911 | 0.509 | -4.317 | -2.232 | -1.031 | -1.100 |